## Tautomeric equilibria (calculated, gas phase, 298.15 K, machine-learned potential, ±2 kJ/mol)

tautomer A                    tautomer B                    ΔH (A to B) (kJ/mol)  ΔG (A to B) (kJ/mol)  B at equilibrium (%)
CN(C)C1CC(F)CCC1=O            CN(C)C1CC(F)CC=C1O            25                    26                    <1
CN(C)C1CC(F)CCC1=O            CN(C)C1=C(O)CCC(F)C1          14                    13                    <1
Fc1ccc2nc(-c3ccccc3)[nH]c2c1  Fc1ccc2[nH]c(-c3ccccc3)nc2c1  0                     0                     45
C=CCC(O)=CC(=O)OC             C=CC=C(O)CC(=O)OC             22                    22                    <1
C=CCC(O)=CC(=O)OC             C=CCC(=O)CC(=O)OC             11                    9                     3
O=C(NC(O)CO)c1ccccc1          OCC(O)N=C(O)c1ccccc1          49                    50                    <1
O=c1cc(F)cc[nH]1              Oc1cc(F)ccn1                  -2                    -2                    66
O=C(C=CCC(F)(F)F)CC(F)(F)F    OC(=CC=CC(F)(F)F)CC(F)(F)F    29                    29                    <1
O=C(C=CCC(F)(F)F)CC(F)(F)F    OC(=CC(F)(F)F)CC=CC(F)(F)F    47                    48                    <1
O=C(C=CCC(F)(F)F)CC(F)(F)F    OC(C=CCC(F)(F)F)=CC(F)(F)F    26                    27                    <1
O=C(C=CCC(F)(F)F)CC(F)(F)F    O=C(CC=CC(F)(F)F)CC(F)(F)F    15                    13                    <1
N#Cc1ccc(CC(C=O)C2CC2)cc1     N#Cc1ccc(CC(=CO)C2CC2)cc1     24                    25                    <1
NC(=O)C(N)C(=O)OCC(=O)O       N=C(O)C(=N)C(O)OCC(=O)O       136                   136                   <1
NC(=O)C(N)C(=O)OCC(=O)O       N=C(C(=O)OCC(=O)O)C(N)O       110                   107                   <1
NC(=O)C(N)C(=O)OCC(=O)O       N=C(O)C(=N)C(O)OC=C(O)O       228                   230                   <1
NC(=O)C(N)C(=O)OCC(=O)O       NC(=O)C(N)=C(O)OC=C(O)O       161                   158                   <1